Electron affinities of radicals (calculated, gas phase, 298.15 K, machine-learned potential, ±0.02 eV)

{"radical": "[CH2]C(=O)NC1CCCC1C(C)C", "anion": "[CH2-]C(=O)NC1CCCC1C(C)C", "electron_affinity_ev": 1.552}
{"radical": "CC(=O)[N]C1CCCC1C(C)C", "anion": "CC(=O)[N-]C1CCCC1C(C)C", "electron_affinity_ev": 2.723}